# Electron affinities of radicals (calculated, gas phase, 298.15 K, ±3 kJ/mol)

radical	anion	electron affinity (kJ/mol)
[CH2]C(=O)Oc1ccc2cccc(C(F)(F)F)c2c1	[CH2-]C(=O)Oc1ccc2cccc(C(F)(F)F)c2c1	235
[CH2]C(=O)Oc1ccc2cccc(C=O)c2c1	[CH2-]C(=O)Oc1ccc2cccc(C=O)c2c1	233
[CH2]C(=O)Oc1ccc2cccc(CO)c2c1	[CH2-]C(=O)Oc1ccc2cccc(CO)c2c1	235
CC(=O)Oc1ccc2cccc(C[O])c2c1	CC(=O)Oc1ccc2cccc(C[O-])c2c1	226